Reaction energies (computed, gas phase, 298.15 K, machine-learned potential, ±0.8 kcal/mol)

reaction	type	ΔH (kcal/mol)
O=c1ccoc(B(O)O)c1 + O[N+](=O)[O-] (nitric acid) → O=c1cc(B(O)O)oc([N+](=O)[O-])c1 + O (water)	nitration of the aromatic ring with nitric acid	-23.8
C1=CC(c2ccco2)C=CC1 + O (water) → OC1CCC=CC1c1ccco1	addition of water to the C=C bond	-11.2
C=CC([SiH3])NC=CB(O)O + BrBr (bromine) → OB(O)C=CNC([SiH3])C(Br)CBr	addition of bromine to the C=C bond	-27.6
O=C(C=Cc1ccncc1)CC(F)(F)F + ClCl (chlorine) → O=C(C=Cc1ccncc1)C(Cl)C(F)(F)F + Cl (hydrogen chloride)	chlorination of a saturated carbon	-23.3
C=CC(OC)Oc1cnc([Si](C)(C)C)c(C=Nc2ccccn2)c1 + C (methane) → C=CC (propene) + COCOc1cnc([Si](C)(C)C)c(C=Nc2ccccn2)c1	exchange of groups with methane	4.6
CC(C)(C)c1ccc2nc(F)[nH]c2c1 + ClCl (chlorine) → CC(C)(C)c1ccc2nc(F)[nH]c2c1Cl + Cl (hydrogen chloride)	chlorination of the aromatic ring	-26.4